Proton affinities (computed, isolated molecules, 298.15 K, ±2 kJ/mol)

COC1CCC(=O)N1:

| ion formed | atom | proton affinity (kJ/mol) |
| --- | --- | --- |
| COC1CCC(=[OH+])N1 | O | 886.6 |

CC(C)(C)COC(=O)C(O)O:

| ion formed | atom | proton affinity (kJ/mol) |
| --- | --- | --- |
| CC(C)(C)COC(=[OH+])C(O)O | O | 838.7 |
| CC(C)(C)C[OH+]C(=O)C(O)O | O | 768.7 |

CSc1cccc(NC(=O)CCN)c1:

| ion formed | atom | proton affinity (kJ/mol) |
| --- | --- | --- |
| CSc1cccc(NC(=O)CC[NH3+])c1 | N | 955.0 |
| CSc1cccc(NC(=[OH+])CCN)c1 | O | 950.6 |
| C[SH+]c1cccc(NC(=O)CCN)c1 | S | 870.9 |

COCNOC(C)=O:

| ion formed | atom | proton affinity (kJ/mol) |
| --- | --- | --- |
| COC[NH2+]OC(C)=O | N | 876.1 |
| C[OH+]CNOC(C)=O | O | 862.6 |
| COCNOC(C)=[OH+] | O | 856.1 |
| COCN[OH+]C(C)=O | O | 765.2 |

N#Cc1ccc(-c2cccc([N+](=O)[O-])c2)cc1:

| ion formed | atom | proton affinity (kJ/mol) |
| --- | --- | --- |
| [NH+]#Cc1ccc(-c2cccc([N+](=O)[O-])c2)cc1 | N | 809.8 |